Bonds broken and formed, calculated (isolated molecules, 298.15 K, bond dissociation enthalpies in kcal/mol, from a machine-learned potential, ±0.5 kcal/mol)

CC(C)OC(=O)CO + CCl → COC(C)C + O=C(Cl)CO: ΔH 18.2 kcal/mol
  broken: O-C in CC(C)OC(=O)CO 103.3, C-Cl in CCl 83.6
  formed: O-C in COC(C)C 83.9, C-Cl in O=C(Cl)CO 84.8